**Conformers (calculated, isolated molecules, atoms numbered as in the SMILES, hydrogens last, ±0.1 kcal/mol)**

CC(=O)Cc1cc(C2CC2)no1

conformer  shape                                                  energy above the lowest (kcal/mol)
1          C1-C2-C4-C5 64°; C2-C4-C5-C6 85°; C6-C7-C8-C9 32°      0.00
2          C1-C2-C4-C5 30°; C2-C4-C5-C6 -114°; C6-C7-C8-C9 -34°   0.28
3          C1-C2-C4-C5 -34°; C2-C4-C5-C6 116°; C6-C7-C8-C9 134°   0.55
4          C1-C2-C4-C5 -24°; C2-C4-C5-C6 114°; C6-C7-C8-C9 164°   0.58
5          C1-C2-C4-C5 -168°; C2-C4-C5-C6 -10°; C6-C7-C8-C9 133°  0.81

COC(=O)[C@@H]1CCC[C@@H](C)[C@@H]1C

conformer  shape                                                                                           energy above the lowest (kcal/mol)
1          C1-O2-C3-O4 0°; O2-C3-C5-C6 -107°; C3 on C5 axial; C10 on C9 equatorial; C12 on C11 equatorial  0.00
2          C1-O2-C3-O4 0°; O2-C3-C5-C6 -116°; C3 on C5 axial; C10 on C9 equatorial; C12 on C11 equatorial  0.02
3          C1-O2-C3-O4 0°; O2-C3-C5-C6 70°; C3 on C5 axial; C10 on C9 equatorial; C12 on C11 equatorial    1.37
4          C1-O2-C3-O4 1°; O2-C3-C5-C6 -167°                                                               4.24
5          C1-O2-C3-O4 1°; O2-C3-C5-C6 -169°                                                               5.14

COC(=O)[C@@H]1CCC[C@@H](C)[C@H]1C

conformer  shape                                                                                            energy above the lowest (kcal/mol)
1          C1-O2-C3-O4 -1°; O2-C3-C5-C6 -102°; C3 on C5 equatorial; C10 on C9 axial; C12 on C11 equatorial  0.00
2          C1-O2-C3-O4 0°; O2-C3-C5-C6 -45°; C3 on C5 axial; C10 on C9 equatorial; C12 on C11 axial         0.72
3          C1-O2-C3-O4 -1°; O2-C3-C5-C6 175°; C3 on C5 axial; C10 on C9 equatorial; C12 on C11 axial        0.73
4          C1-O2-C3-O4 -2°; O2-C3-C5-C6 -86°                                                                4.97

O=C(Nc1ccc[nH]1)Nc1ccccc1CO

conformer  shape                                                                                                                                                              energy above the lowest (kcal/mol)
1          O1-C2-N3-C4 1°; C2-N3-C4-C5 178°; O1-C2-N9-C10 4°; C2-N9-C10-C11 19°; C14-C15-C16-O17 125°; hydrogen bond N8-H···O1 2.02 Å; hydrogen bond N9-H···O17 2.00 Å        0.00
2          O1-C2-N3-C4 -2°; C2-N3-C4-C5 -179°; O1-C2-N9-C10 176°; C2-N9-C10-C11 -46°; C14-C15-C16-O17 -120°; hydrogen bond N8-H···O1 2.01 Å; hydrogen bond N9-H···O17 2.15 Å  0.80
3          O1-C2-N3-C4 2°; C2-N3-C4-C5 -180°; O1-C2-N9-C10 179°; C2-N9-C10-C11 52°; C14-C15-C16-O17 119°; hydrogen bond N8-H···O1 2.01 Å; hydrogen bond N9-H···O17 2.14 Å     1.44
4          O1-C2-N3-C4 1°; C2-N3-C4-C5 179°; O1-C2-N9-C10 6°; C2-N9-C10-C11 21°; C14-C15-C16-O17 125°; hydrogen bond N8-H···O1 2.02 Å; hydrogen bond N9-H···O17 1.98 Å        1.61
5          O1-C2-N3-C4 -5°; C2-N3-C4-C5 -177°; O1-C2-N9-C10 -177°; C2-N9-C10-C11 111°; C14-C15-C16-O17 28°; hydrogen bond N8-H···O1 2.03 Å                                    3.34